Conformers of CC(=O)c1cc2cccc(N(C)C)c2[nH]1, calculated (gas phase, atoms numbered as in the SMILES, hydrogens last, from a machine-learned potential, ±0.1 kcal/mol)

conformer: shape, ΔE (kcal/mol)
- 1: C1-C2-C4-C5 0°; C9-C10-N11-C12 113°, 0.00
- 2: C1-C2-C4-C5 0°; C9-C10-N11-C12 63°, 1.77
- 3: C1-C2-C4-C5 0°; C9-C10-N11-C12 115°, 3.84
- 4: C1-C2-C4-C5 0°; C9-C10-N11-C12 -149°, 3.99